Relaxed molecules, calculated positions (Å). Atoms in the order of the SMILES, hydrogens last

atom x y z
C1 -0.599 -2.058 3.238
C2 -0.852 -1.077 2.102
C3 0.228 -0.008 2.017
C4 -0.010 1.029 0.916
C5 1.044 2.143 0.991
N6 0.905 3.231 0.036
C7 -0.038 0.397 -0.454
C8 -1.188 0.445 -1.241
C9 -1.223 -0.132 -2.505
C10 -0.081 -0.758 -2.975
N11 -0.104 -1.370 -4.307
O12 -1.143 -1.298 -4.947
O13 0.917 -1.916 -4.698
C14 1.084 -0.826 -2.225
C15 1.094 -0.245 -0.965
H16 -1.379 -2.815 3.291
H17 -0.565 -1.542 4.197
H18 0.356 -2.569 3.103
H19 -1.823 -0.595 2.240
H20 -0.906 -1.617 1.154
H21 0.293 0.516 2.975
H22 1.201 -0.485 1.861
H23 -0.990 1.487 1.087
H24 2.037 1.705 0.861
H25 1.024 2.568 1.996
H26 0.931 2.878 -0.912
H27 0.012 3.692 0.151
H28 -2.072 0.937 -0.859
H29 -2.108 -0.102 -3.120
H30 1.951 -1.322 -2.629
H31 1.999 -0.294 -0.375

Bonds of each atom but hydrogen, with their lengths:
C1: C2 1.522, H16 1.088, H17 1.090, H18 1.091
C2: C1 1.522, C3 1.522, H19 1.093, H20 1.092
C3: C2 1.522, C4 1.531, H21 1.094, H22 1.095
C4: C3 1.531, C5 1.535, C7 1.509, H23 1.095
C5: C4 1.535, N6 1.454, H24 1.093, H25 1.091
N6: C5 1.454, H26 1.012, H27 1.012
C7: C4 1.509, C8 1.394, C15 1.398
C8: C7 1.394, C9 1.390, H28 1.081
C9: C8 1.390, C10 1.385, H29 1.078
C10: C9 1.385, N11 1.466, C14 1.387
N11: C10 1.466, O12 1.222, O13 1.222
O12: N11 1.222
O13: N11 1.222
C14: C10 1.387, C15 1.388, H30 1.077
C15: C7 1.398, C14 1.388, H31 1.081

Double bond: N11=O12
Aromatic bonds: C7:C8, C7:C15, C8:C9, C9:C10, C10:C14, C14:C15

SMILES: CCC[C@@H](CN)c1ccc([N+](=O)[O-])cc1


atom x y z
C1 -0.614 2.418 -2.386
C2 -1.311 1.396 -1.887
C3 -0.930 -0.024 -2.051
C4 -2.016 -1.113 -2.074
C5 -1.270 -1.050 -1.025
O6 -0.962 -1.614 0.146
C7 0.032 -1.053 0.932
C8 0.688 -1.939 1.775
C9 1.671 -1.462 2.633
C10 1.996 -0.108 2.642
C11 1.325 0.763 1.793
C12 0.332 0.301 0.934
H13 -0.936 3.440 -2.250
H14 0.295 2.250 -2.949
H15 -2.223 1.582 -1.328
H16 -0.035 -0.170 -2.657
H17 -2.789 -1.551 -2.672
H18 0.422 -2.985 1.746
H19 2.183 -2.148 3.290
H20 2.762 0.262 3.307
H21 1.567 1.816 1.797
H22 -0.188 0.988 0.285

Bonds of each atom but hydrogen, with their lengths:
C1: C2 1.334, H13 1.080, H14 1.082
C2: C1 1.334, C3 1.479, H15 1.086
C3: C2 1.479, C4 1.538, C5 1.490, H16 1.091
C4: C3 1.538, C5 1.289, H17 1.071
C5: C3 1.490, C4 1.289, O6 1.336
O6: C5 1.336, C7 1.386
C7: O6 1.386, C8 1.388, C12 1.387
C8: C7 1.388, C9 1.389, H18 1.080
C9: C8 1.389, C10 1.392, H19 1.079
C10: C9 1.392, C11 1.389, H20 1.080
C11: C10 1.389, C12 1.392, H21 1.080
C12: C7 1.387, C11 1.392, H22 1.079

Double bonds: C1=C2, C4=C5
Aromatic bonds: C7:C8, C7:C12, C8:C9, C9:C10, C10:C11, C11:C12

SMILES: C=C[C@@H]1C=C1Oc1ccccc1